Calculated positions (Å), a relaxed molecule. Atoms in no particular order

H1: at (0.63, -2.18, -1.09)
C2: at (0.17, 3.52, 1.04)
C3: at (0.02, 1.13, 1.10)
H4: at (2.19, 3.07, -0.48)
C5: at (-0.90, -3.43, -1.77)
C6: at (0.05, -0.08, 0.49)
H7: at (-1.50, -3.13, 0.94)
H8: at (-0.64, 1.27, 1.94)
H9: at (0.93, 4.29, 1.06)
H10: at (-0.57, 3.78, 0.26)
C11: at (-0.04, -2.95, -0.69)
H12: at (0.68, -0.23, -0.38)
C13: at (-0.82, -2.42, 0.48)
N14: at (0.79, 2.23, 0.79)
H15: at (-0.34, 3.50, 2.00)
H16: at (0.60, -3.77, -0.36)
H17: at (2.25, 1.31, -0.37)
C18: at (1.58, 2.17, -0.41)
H19: at (0.97, 2.08, -1.31)
C20: at (-1.63, -3.83, -2.64)
C21: at (-0.76, -1.18, 0.97)
H22: at (-1.38, -0.95, 1.83)
H23: at (-2.27, -4.18, -3.41)

Bonds of each atom but hydrogen, with their lengths:
C2: H9 1.08, H10 1.11, N14 1.45, H15 1.09
C3: C6 1.36, H8 1.08, N14 1.38
C5: C11 1.46, C20 1.20
C6: C3 1.36, H12 1.08, C21 1.45
C11: H1 1.10, C5 1.46, C13 1.50, H16 1.09
C13: H7 1.09, C11 1.50, C21 1.33
N14: C2 1.45, C3 1.38, C18 1.44
C18: H4 1.09, N14 1.44, H17 1.09, H19 1.09
C20: C5 1.20, H23 1.06
C21: C6 1.45, C13 1.33, H22 1.08

Double bonds: C3=C6, C13=C21
Triple bond: C5#C20

SMILES: C#CC/C=C\C=C\N(C)C

Atoms in the order of the SMILES: C20, C5, C11, C13, C21, C6, C3, N14, C18, C2